Computed reaction enthalpies from bond strengths (isolated molecules, 298.15 K, bond dissociation enthalpies in kJ/mol, ±2 kJ/mol)

Nc1ccc([N+](=O)[O-])cc1 + hydrogen bromide, Br → O=[N+]([O-])c1ccc(NBr)cc1 + hydrogen, [H][H]: ΔH 164 kJ/mol
  broken: N-H in Nc1ccc([N+](=O)[O-])cc1 392, Br-H in hydrogen bromide, Br 365
  formed: N-Br in O=[N+]([O-])c1ccc(NBr)cc1 158, H-H in hydrogen, [H][H] 435

CS(=O)(=O)CC(=O)NCBr + chloromethane, CCl → CNC(=O)CS(C)(=O)=O + ClCBr: ΔH 24 kJ/mol
  broken: N-C in CS(=O)(=O)CC(=O)NCBr 416, C-Cl in chloromethane, CCl 350
  formed: N-C in CNC(=O)CS(C)(=O)=O 409, C-Cl in ClCBr 333